Conformers, calculated (gas phase, atoms numbered as in the SMILES, hydrogens last, from a machine-learned potential, ±0.1 kcal/mol)

**CN(C)[C@@H](N)C(=O)OCC#N**

conformer,shape,energy above the lowest (kcal/mol)
1,C1-N2-C4-N5 -69°; N2-C4-N5-H19 72°; N2-C4-C6-O7 81°; C4-C6-O8-C9 175°; C6-O8-C9-C10 -79°,0.00
2,C1-N2-C4-N5 162°; N2-C4-N5-H19 -40°; N2-C4-C6-O7 -90°; C4-C6-O8-C9 -176°; C6-O8-C9-C10 -79°,0.12
3,C1-N2-C4-N5 -52°; N2-C4-N5-H19 88°; N2-C4-C6-O7 -99°; C4-C6-O8-C9 -178°; C6-O8-C9-C10 -79°,0.22
4,C1-N2-C4-N5 -64°; N2-C4-N5-H19 -178°; N2-C4-C6-O7 14°; C4-C6-O8-C9 -176°; C6-O8-C9-C10 79°,1.24
5,C1-N2-C4-N5 164°; N2-C4-N5-H19 -179°; N2-C4-C6-O7 15°; C4-C6-O8-C9 -178°; C6-O8-C9-C10 -179°,1.31

**CN(C)[C@@H](N)C(=O)OCC(C)(C)C**

conformer,shape,energy above the lowest (kcal/mol)
1,C1-N2-C4-N5 162°; N2-C4-N5-H21 -37°; N2-C4-C6-O7 -91°; C4-C6-O8-C9 -175°; C6-O8-C9-C10 -180°,0.00
2,C1-N2-C4-N5 -50°; N2-C4-N5-H21 72°; N2-C4-C6-O7 -90°; C4-C6-O8-C9 -171°; C6-O8-C9-C10 105°,0.80
3,C1-N2-C4-N5 -69°; N2-C4-N5-H21 75°; N2-C4-C6-O7 83°; C4-C6-O8-C9 174°; C6-O8-C9-C10 -177°,0.93
4,C1-N2-C4-N5 64°; N2-C4-N5-H21 68°; N2-C4-C6-O7 125°; C4-C6-O8-C9 -178°; C6-O8-C9-C10 -173°,1.74
5,C1-N2-C4-N5 -68°; N2-C4-N5-H21 164°; N2-C4-C6-O7 -141°; C4-C6-O8-C9 173°; C6-O8-C9-C10 105°,1.83